**Reaction thermochemistry, calculated (gas phase, 298.15 K, from a machine-learned potential, ±3 kJ/mol)**

reaction: type; heat of reaction (kJ/mol); Gibbs energy of reaction (kJ/mol)
COC1=CC1c1ccc(Cl)cc1 + O → COC1C(O)C1c1ccc(Cl)cc1: addition of water to the C=C bond; -118.2; -68.8
COC1=CC1c1ccc(Cl)cc1 + ClCl → ClCOC1=CC1c1ccc(Cl)cc1 + Cl: chlorination of a saturated carbon; -122.3; -117.9
COC1=CC1c1ccc(Cl)cc1 + ClCl → COC1=CC1c1ccc(Cl)cc1Cl + Cl: chlorination of the aromatic ring; -118.3; -116.0
COC1=CC1c1ccc(Cl)cc1 + O → COC1(O)CC1c1ccc(Cl)cc1: addition of water to the C=C bond; -152.1; -101.5
COC1=CC1c1ccc(Cl)cc1 + ClCl → COC1=CC1(Cl)c1ccc(Cl)cc1 + Cl: chlorination of a saturated carbon; -132.4; -130.5
COC1=CC1c1ccc(Cl)cc1 + BrBr → COC1(Br)C(Br)C1c1ccc(Cl)cc1: addition of bromine to the C=C bond; -192.4; -140.4
COC1=CC1c1ccc(Cl)cc1 + Cl → COC1(Cl)CC1c1ccc(Cl)cc1: addition of hydrogen chloride to the C=C bond; -151.6; -102.6
COC1=CC1c1ccc(Cl)cc1 + Br → COC1C(Br)C1c1ccc(Cl)cc1: addition of hydrogen bromide to the C=C bond; -143.5; -95.5
COC1=CC1c1ccc(N)cc1 + ClCl → COC1=CC1c1ccc(N)c(Cl)c1 + Cl: chlorination of the aromatic ring; -129.5; -126.0
COC1=CC1c1ccc(N)cc1 + ClCl → COC1=CC1(Cl)c1ccc(N)cc1 + Cl: chlorination of a saturated carbon; -136.3; -134.4
COC1=CC1c1ccc(N)cc1 + O → COC1C(O)C1c1ccc(N)cc1: addition of water to the C=C bond; -120.6; -72.2
COC1=CC1c1ccc(N)cc1 + ClCl → COC1=CC1c1ccc(N)cc1Cl + Cl: chlorination of the aromatic ring; -122.8; -120.3
COC1=CC1c1ccc(N)cc1 + ClCl → Nc1ccc(C2C=C2OCCl)cc1 + Cl: chlorination of a saturated carbon; -123.5; -119.2
COC1=CC1c1ccc(N)cc1 + Cl → COC1(Cl)CC1c1ccc(N)cc1: addition of hydrogen chloride to the C=C bond; -155.3; -106.2
COC1=CC1c1ccc(N)cc1 + Br → COC1C(Br)C1c1ccc(N)cc1: addition of hydrogen bromide to the C=C bond; -147.2; -99.1
COC1=CC1c1ccc(N)cc1 + O[N+](=O)[O-] → COC1=CC1c1ccc(N)c([N+](=O)[O-])c1 + O: nitration of the aromatic ring with nitric acid; -139.0; -131.0